Distorted molecules: computed forces (eV/Å, ±0.009) and positions (Å); atoms in the order of the SMILES, hydrogens last

CC(=O)N[C@@H]1CCC=C[C@@H]1c1ccc(Cl)cc1

Energy above the relaxed shape: 2.19 eV

atom Fx Fy Fz x y z
C1 0.07 0.08 0.13 3.60 0.07 -0.85
C2 -0.22 0.34 -0.48 2.36 0.92 -0.78
O3 -0.02 -0.17 0.10 2.07 1.72 -1.65
N4 0.62 -2.68 1.28 1.58 0.73 0.32
C5 1.08 10.35 -3.47 0.24 1.06 0.53
C6 -0.60 -2.00 1.88 -0.19 1.25 1.89
C7 0.05 0.03 -0.41 -1.44 2.09 2.12
C8 0.00 0.01 0.00 -2.43 1.92 1.00
C9 0.14 0.04 0.15 -2.13 1.37 -0.17
C10 -0.89 -2.09 -0.17 -0.77 0.85 -0.54
C11 -0.75 -0.58 -0.78 -0.74 -0.66 -0.67
C12 0.02 -0.06 0.02 -1.47 -1.49 0.19
C13 0.03 0.05 0.05 -1.39 -2.88 0.08
C14 0.03 0.01 -0.04 -0.58 -3.44 -0.89
Cl15 0.00 -0.01 -0.01 -0.47 -5.16 -1.03
C16 0.01 -0.04 0.05 0.14 -2.63 -1.77
C17 0.03 -0.04 0.02 0.05 -1.25 -1.66
H18 -0.01 0.01 -0.02 3.85 -0.40 0.11
H19 -0.04 0.02 0.02 3.44 -0.72 -1.58
H20 -0.01 -0.01 -0.01 4.43 0.68 -1.18
H21 0.94 -0.36 -0.17 1.78 -0.05 0.92
H22 -0.63 -2.70 0.64 0.44 2.43 0.22
H23 0.09 -0.03 -0.31 0.61 1.56 2.57
H24 -0.46 -0.24 1.34 -0.41 0.19 2.10
H25 0.07 -0.07 -0.01 -1.91 1.82 3.07
H26 0.05 -0.02 -0.05 -1.17 3.14 2.20
H27 0.01 0.00 -0.01 -3.43 2.29 1.17
H28 0.07 -0.01 -0.03 -2.90 1.27 -0.93
H29 0.39 0.15 0.32 -0.50 1.26 -1.52
H30 -0.02 -0.01 -0.01 -2.12 -1.05 0.93
H31 0.00 0.00 0.00 -1.95 -3.51 0.75
H32 0.00 0.00 0.00 0.75 -3.09 -2.54
H33 -0.02 0.01 -0.02 0.60 -0.62 -2.34

C=CC(C=C)S/C=C\C(F)F

Energy above the relaxed shape: 10.35 eV

atom Fx Fy Fz x y z
C1 7.06 -9.50 4.38 0.30 -2.31 1.36
C2 -9.99 8.15 -14.71 -0.45 -1.86 0.59
C3 -4.70 -5.10 -3.91 -0.83 -0.23 0.55
C4 1.78 3.69 2.77 -2.49 -0.17 0.21
C5 0.49 2.21 0.11 -3.42 -1.16 0.32
S6 1.27 -1.29 3.36 -0.18 0.63 -0.99
C7 3.42 8.01 -6.73 1.43 0.54 -0.24
C8 -21.07 1.52 -4.97 2.60 1.42 -0.77
C9 6.75 -3.24 11.47 2.07 2.71 -1.55
F10 2.83 0.43 -11.86 2.44 2.76 -2.65
F11 -2.69 -0.13 -0.19 3.16 3.65 -0.89
H12 1.71 2.75 5.33 0.52 -2.02 2.25
H13 0.12 -0.06 0.02 0.61 -3.35 1.22
H14 1.35 1.31 3.99 -0.84 -2.38 -0.62
H15 0.55 2.02 1.73 -0.60 0.00 1.53
H16 -0.52 -4.42 -1.05 -2.63 1.22 0.33
H17 1.38 -0.77 0.12 -4.51 -0.86 0.22
H18 -0.45 0.22 -0.57 -3.08 -2.14 0.65
H19 1.07 -4.68 3.13 1.80 -0.20 0.26
H20 13.76 -2.76 6.07 3.34 1.20 -0.39
H21 -4.12 1.63 1.51 1.10 2.89 -1.47

CC(=O)C[C@@H](O)c1ccc(C#N)cc1

Energy above the relaxed shape: 2.50 eV

atom Fx Fy Fz x y z
C1 6.15 -0.43 6.46 -3.65 1.65 -1.30
C2 -1.67 3.42 10.80 -2.39 0.84 -1.74
O3 1.37 -3.20 -9.89 -2.20 0.49 -2.78
C4 -0.19 1.66 -4.63 -1.31 0.59 -0.59
C5 0.13 -2.66 -0.19 -0.21 -0.27 -1.14
O6 0.86 -0.08 2.58 0.45 0.21 -2.32
C7 -3.30 -1.95 0.44 0.82 -0.54 -0.04
C8 2.57 3.14 -4.49 2.00 0.09 0.00
C9 1.71 -0.60 1.32 2.88 -0.10 1.00
C10 0.34 1.82 -0.50 2.59 -0.99 2.04
C11 5.31 -0.84 5.17 3.45 -1.14 3.10
N12 -3.19 0.60 -3.42 4.25 -1.29 3.99
C13 -3.77 -0.53 -4.14 1.38 -1.52 2.17
C14 1.72 1.15 1.05 0.47 -1.39 1.04
H15 -4.47 1.26 -5.68 -4.23 1.78 -2.03
H16 -0.06 0.13 -0.06 -4.13 1.08 -0.50
H17 -0.80 -1.54 -0.90 -3.27 2.63 -0.82
H18 -1.18 -1.26 2.70 -1.77 0.28 0.26
H19 0.53 1.29 0.59 -0.92 1.57 -0.45
H20 0.98 1.08 0.20 -0.73 -1.27 -1.38
H21 -1.41 0.13 -1.48 -0.22 0.25 -2.96
H22 -1.11 -1.38 2.66 2.35 0.72 -0.97
H23 0.24 0.19 -0.18 3.84 0.38 1.02
H24 -0.22 -1.05 1.66 1.06 -2.14 2.93
H25 -0.53 -0.34 -0.07 -0.49 -1.84 1.10

C=C([SiH3])CO/C=C\C(F)F

Energy above the relaxed shape: 0.50 eV

atom Fx Fy Fz x y z
C1 0.04 0.00 -0.05 0.59 0.80 -2.66
C2 -0.25 0.01 -0.13 0.62 0.96 -1.34
Si3 -0.01 0.01 0.04 2.14 0.53 -0.33
C4 -2.55 -0.03 -1.76 -0.58 1.49 -0.61
O5 -0.05 0.18 -0.28 -0.89 0.69 0.54
C6 -0.02 -0.09 -0.02 -1.37 -0.55 0.24
C7 0.02 0.03 0.04 -1.35 -1.55 1.11
C8 -0.03 -0.01 0.00 -0.75 -1.44 2.46
F9 0.00 -0.01 0.00 0.18 -2.42 2.64
F10 0.01 0.00 -0.01 -1.70 -1.64 3.42
H11 0.01 0.01 0.01 1.45 0.45 -3.22
H12 0.00 -0.01 0.04 -0.30 1.03 -3.24
H13 0.00 0.00 -0.01 3.24 0.22 -1.27
H14 -0.01 0.00 0.00 1.89 -0.63 0.54
H15 0.00 0.00 0.00 2.52 1.69 0.51
H16 3.00 -0.12 2.24 -1.63 1.54 -1.40
H17 -0.18 0.01 -0.10 -0.39 2.48 -0.21
H18 0.00 0.03 0.01 -1.79 -0.65 -0.76
H19 -0.01 -0.01 -0.01 -1.80 -2.50 0.84
H20 0.01 0.01 0.00 -0.27 -0.48 2.64